Computed vibrations (isolated molecules, harmonic):

CCc1cc(Cc2ccccc2)ccn1, C14H15N

Vibrational wavenumbers, cm⁻¹: 10, 20, 28, 58, 127, 185, 202, 234, 282, 298, 325, 398, 410, 452, 469, 534, 559, 595, 629, 653, 711, 744, 767, 787, 796, 823, 854, 860, 902, 918, 930, 951, 987, 988, 1000, 1006, 1018, 1019, 1050, 1072, 1093, 1099, 1137, 1172, 1183, 1192, 1200, 1230, 1254, 1277, 1287, 1318, 1337, 1350, 1363, 1370, 1408, 1449, 1481, 1490, 1490, 1504, 1512, 1519, 1533, 1610, 1634, 1649, 1655, 3038, 3039, 3053, 3084, 3099, 3118, 3128, 3165, 3169, 3171, 3174, 3186, 3189, 3195, 3208
Zero-point energy: 666.7 kJ/mol
Entropy at 298.15 K (vibrations below 60 cm^-1 counted as 60): 480.4 J/(mol K)
Rotational constants (GHz): 1.006, 0.363, 0.309

CCc1cc(Cl)ccn1, C7H8ClN

Vibrational wavenumbers, cm⁻¹: 37, 130, 190, 204, 260, 296, 400, 421, 457, 543, 623, 717, 760, 796, 842, 861, 891, 986, 997, 1011, 1072, 1095, 1127, 1131, 1241, 1257, 1285, 1328, 1359, 1409, 1432, 1490, 1505, 1505, 1518, 1606, 1626, 3043, 3054, 3099, 3122, 3134, 3177, 3209, 3224
Zero-point energy: 355.7 kJ/mol
Entropy at 298.15 K (vibrations below 60 cm^-1 counted as 60): 380.2 J/(mol K)
Rotational constants (GHz): 2.835, 0.828, 0.674

CCc1cc(N(C)C)ccn1, C9H14N2

Vibrational wavenumbers, cm⁻¹: 37, 66, 115, 143, 158, 166, 211, 261, 269, 308, 361, 408, 469, 504, 546, 562, 663, 740, 762, 796, 820, 855, 872, 980, 982, 1006, 1020, 1082, 1088, 1097, 1136, 1147, 1159, 1192, 1247, 1259, 1282, 1314, 1346, 1361, 1402, 1407, 1448, 1468, 1488, 1491, 1497, 1503, 1503, 1516, 1520, 1530, 1545, 1601, 1651, 2994, 2999, 3040, 3050, 3092, 3094, 3094, 3116, 3133, 3138, 3146, 3165, 3216, 3230
Zero-point energy: 573.4 kJ/mol
Entropy at 298.15 K (vibrations below 60 cm^-1 counted as 60): 438.9 J/(mol K)
Rotational constants (GHz): 2.176, 0.684, 0.546

CCc1cc(N)ccn1, C7H10N2

Vibrational wavenumbers, cm⁻¹: 39, 129, 219, 221, 299, 309, 345, 433, 465, 521, 543, 558, 660, 759, 776, 795, 832, 866, 936, 983, 1000, 1015, 1069, 1093, 1106, 1136, 1205, 1271, 1293, 1332, 1348, 1373, 1408, 1477, 1491, 1504, 1516, 1524, 1624, 1649, 1671, 3039, 3052, 3098, 3118, 3128, 3166, 3172, 3192, 3584, 3692
Zero-point energy: 424.9 kJ/mol
Entropy at 298.15 K (vibrations below 60 cm^-1 counted as 60): 377.3 J/(mol K)
Rotational constants (GHz): 3.178, 1.165, 0.916

CCc1ccnc(C(=O)O)c1, C8H9NO2

Vibrational wavenumbers, cm⁻¹: 26, 76, 131, 168, 176, 234, 307, 349, 391, 426, 504, 544, 596, 681, 736, 750, 762, 796, 803, 869, 889, 941, 994, 998, 1018, 1079, 1092, 1122, 1142, 1212, 1264, 1287, 1310, 1328, 1362, 1402, 1416, 1476, 1497, 1506, 1511, 1519, 1608, 1659, 1835, 3042, 3052, 3095, 3124, 3128, 3181, 3197, 3204, 3606
Zero-point energy: 421.2 kJ/mol
Entropy at 298.15 K (vibrations below 60 cm^-1 counted as 60): 410.6 J/(mol K)
Rotational constants (GHz): 2.155, 0.707, 0.558

CCc1ccnc(C(=O)OC)c1, C9H11NO2

Vibrational wavenumbers, cm⁻¹: 24, 34, 104, 134, 142, 163, 207, 222, 288, 314, 352, 386, 433, 494, 523, 601, 714, 741, 794, 800, 806, 870, 885, 939, 992, 993, 1011, 1030, 1079, 1092, 1125, 1148, 1186, 1218, 1250, 1263, 1294, 1326, 1342, 1365, 1414, 1450, 1484, 1497, 1497, 1505, 1507, 1510, 1517, 1610, 1651, 1770, 3040, 3050, 3065, 3092, 3122, 3124, 3146, 3171, 3182, 3189, 3203
Zero-point energy: 493.3 kJ/mol
Entropy at 298.15 K (vibrations below 60 cm^-1 counted as 60): 446.8 J/(mol K)
Rotational constants (GHz): 2.065, 0.515, 0.429